# Acidities (calculated, gas phase, 298.15 K, machine-learned potential, ±2 kJ/mol)

## COC(CS(C)=O)(OC)C1CO1

| ion formed | atom | deprotonation enthalpy (kJ/mol) |
| --- | --- | --- |
| COC([CH-]S(C)=O)(OC)C1CO1 | C | 1531 |
| [CH2-]S(=O)CC(OC)(OC)C1CO1 | C | 1547 |

## CC(=O)C(O)C1CC(C)(S)Nc2nc(NO)[nH]c21

| ion formed | atom | deprotonation enthalpy (kJ/mol) |
| --- | --- | --- |
| CC(=O)C(O)C1CC(C)(S)Nc2nc(NO)[n-]c21 | N | 1408 |
| CC(=O)C(O)C1CC(C)(S)Nc2nc([N-]O)[nH]c21 | N | 1428 |
| CC(=O)C(O)C1CC(C)([S-])Nc2nc(NO)[nH]c21 | S | 1435 |
| [CH2-]C(=O)C(O)C1CC(C)(S)Nc2nc(NO)[nH]c21 | C | 1437 |
| CC(=O)C(O)C1CC(C)(S)Nc2nc(N[O-])[nH]c21 | O | 1471 |
| CC(=O)C(O)C1CC(C)(S)[N-]c2nc(NO)[nH]c21 | N | 1501 |

## CSc1cc(O)ccn1

| ion formed | atom | deprotonation enthalpy (kJ/mol) |
| --- | --- | --- |
| CSc1cc([O-])ccn1 | O | 1410 |

## N#CCc1cc(=O)c2ccccc2o1

| ion formed | atom | deprotonation enthalpy (kJ/mol) |
| --- | --- | --- |
| N#C[CH-]c1cc(=O)c2ccccc2o1 | C | 1376 |

## O=[N+]([O-])CC#CCF

| ion formed | atom | deprotonation enthalpy (kJ/mol) |
| --- | --- | --- |
| O=[N+]([O-])[CH-]C#CCF | C | 1397 |

## O=COCCC(=O)O

| ion formed | atom | deprotonation enthalpy (kJ/mol) |
| --- | --- | --- |
| O=COCCC(=O)[O-] | O | 1411 |
| O=COC[CH-]C(=O)O | C | 1474 |

## CC(=O)OC1CCCC(O)C1

| ion formed | atom | deprotonation enthalpy (kJ/mol) |
| --- | --- | --- |
| [CH2-]C(=O)OC1CCCC(O)C1 | C | 1542 |
| CC(=O)OC1CCCC([O-])C1 | O | 1543 |